Conformers (calculated, isolated molecules, atoms numbered as in the SMILES, hydrogens last, from a machine-learned potential, ±0.004 eV):

CN(C)[C@H](O)[C@H]1S[C@](F)(C(F)(F)F)CCN1C(F)F

{"conformer": "1", "shape": "C1-N2-C4-O5 -156°; N2-C4-O5-H27 48°; N2-C4-C6-S7 179°; S7-C8-C10-F11 174°; C15-N16-C17-F18 165°; C4 on C6 axial; F9 on C8 axial; C10 on C8 equatorial; C17 on N16 axial", "energy_above_the_lowest_ev": 0.000}
{"conformer": "2", "shape": "C1-N2-C4-O5 44°; N2-C4-O5-H27 -179°; N2-C4-C6-S7 165°; S7-C8-C10-F11 171°; C15-N16-C17-F18 -62°", "energy_above_the_lowest_ev": 0.040}
{"conformer": "3", "shape": "C1-N2-C4-O5 -56°; N2-C4-O5-H27 -72°; N2-C4-C6-S7 51°; S7-C8-C10-F11 -68°; C15-N16-C17-F18 -67°", "energy_above_the_lowest_ev": 0.109}
{"conformer": "4", "shape": "C1-N2-C4-O5 -156°; N2-C4-O5-H27 51°; N2-C4-C6-S7 -171°; S7-C8-C10-F11 51°; C15-N16-C17-F18 -58°", "energy_above_the_lowest_ev": 0.144}

CN(C)[C@H](O)[C@H]1S[C@@](F)(C(F)(F)F)CCN1C(F)F

{"conformer": "1", "shape": "C1-N2-C4-O5 -178°; N2-C4-O5-H27 -72°; N2-C4-C6-S7 47°; S7-C8-C10-F11 -54°; C15-N16-C17-F18 -62°; C4 on C6 equatorial; F9 on C8 axial; C10 on C8 equatorial; C17 on N16 equatorial", "energy_above_the_lowest_ev": 0.000}
{"conformer": "2", "shape": "C1-N2-C4-O5 -67°; N2-C4-O5-H27 -167°; N2-C4-C6-S7 180°; S7-C8-C10-F11 -177°; C15-N16-C17-F18 -56°; C4 on C6 equatorial; F9 on C8 axial; C10 on C8 equatorial; C17 on N16 equatorial", "energy_above_the_lowest_ev": 0.108}
{"conformer": "3", "shape": "C1-N2-C4-O5 -68°; N2-C4-O5-H27 79°; N2-C4-C6-S7 -50°; S7-C8-C10-F11 63°; C15-N16-C17-F18 64°; C4 on C6 equatorial; F9 on C8 axial; C10 on C8 equatorial; C17 on N16 equatorial", "energy_above_the_lowest_ev": 0.118}
{"conformer": "4", "shape": "C1-N2-C4-O5 -70°; N2-C4-O5-H27 75°; N2-C4-C6-S7 167°; S7-C8-C10-F11 -174°; C15-N16-C17-F18 60°; C4 on C6 equatorial; F9 on C8 axial; C10 on C8 equatorial; C17 on N16 equatorial", "energy_above_the_lowest_ev": 0.133}
{"conformer": "5", "shape": "C1-N2-C4-O5 178°; N2-C4-O5-H27 -71°; N2-C4-C6-S7 -90°; S7-C8-C10-F11 -176°; C15-N16-C17-F18 -63°; C4 on C6 equatorial; F9 on C8 axial; C10 on C8 equatorial; C17 on N16 equatorial", "energy_above_the_lowest_ev": 0.134}

CN(C)[C@H](O)[C@@H]1S[C@](F)(C(F)(F)F)CCN1C(F)F

{"conformer": "1", "shape": "C1-N2-C4-O5 -65°; N2-C4-O5-H27 -91°; N2-C4-C6-S7 74°; S7-C8-C10-F11 58°; C15-N16-C17-F18 -55°; C4 on C6 equatorial; F9 on C8 axial; C10 on C8 equatorial; C17 on N16 axial", "energy_above_the_lowest_ev": 0.000}
{"conformer": "2", "shape": "C1-N2-C4-O5 -174°; N2-C4-O5-H27 -84°; N2-C4-C6-S7 -166°; S7-C8-C10-F11 170°; C15-N16-C17-F18 57°; hydrogen bond O5-H···N16 2.17 Å", "energy_above_the_lowest_ev": 0.046}
{"conformer": "3", "shape": "C1-N2-C4-O5 -60°; N2-C4-O5-H27 -64°; N2-C4-C6-S7 -98°; S7-C8-C10-F11 57°; C15-N16-C17-F18 -45°; C4 on C6 equatorial; F9 on C8 axial; C10 on C8 equatorial; C17 on N16 axial", "energy_above_the_lowest_ev": 0.086}
{"conformer": "4", "shape": "C1-N2-C4-O5 56°; N2-C4-O5-H27 69°; N2-C4-C6-S7 73°; S7-C8-C10-F11 -64°; C15-N16-C17-F18 -53°; C4 on C6 equatorial; F9 on C8 axial; C10 on C8 equatorial; C17 on N16 axial", "energy_above_the_lowest_ev": 0.093}
{"conformer": "5", "shape": "C1-N2-C4-O5 75°; N2-C4-O5-H27 37°; N2-C4-C6-S7 -50°; S7-C8-C10-F11 -69°; C15-N16-C17-F18 -55°; C4 on C6 axial; F9 on C8 equatorial; C10 on C8 axial; C17 on N16 axial", "energy_above_the_lowest_ev": 0.120}

CN(C)[C@H](O)[C@@H]1S[C@@](F)(C(F)(F)F)CCN1C(F)F

{"conformer": "1", "shape": "C1-N2-C4-O5 -81°; N2-C4-O5-H27 -144°; N2-C4-C6-S7 -66°; S7-C8-C10-F11 66°; C15-N16-C17-F18 79°; C4 on C6 axial; F9 on C8 axial; C10 on C8 equatorial; C17 on N16 axial; hydrogen bond O5-H···N16 2.09 Å", "energy_above_the_lowest_ev": 0.000}
{"conformer": "2", "shape": "C1-N2-C4-O5 -82°; N2-C4-O5-H27 -139°; N2-C4-C6-S7 -67°; S7-C8-C10-F11 -175°; C15-N16-C17-F18 -166°; C4 on C6 axial; F9 on C8 axial; C10 on C8 equatorial; C17 on N16 axial; hydrogen bond O5-H···N16 2.09 Å", "energy_above_the_lowest_ev": 0.024}
{"conformer": "3", "shape": "C1-N2-C4-O5 59°; N2-C4-O5-H27 176°; N2-C4-C6-S7 -47°; S7-C8-C10-F11 -57°; C15-N16-C17-F18 139°; C4 on C6 equatorial; F9 on C8 equatorial; C10 on C8 axial; C17 on N16 axial", "energy_above_the_lowest_ev": 0.056}
{"conformer": "4", "shape": "C1-N2-C4-O5 -85°; N2-C4-O5-H27 64°; N2-C4-C6-S7 -71°; S7-C8-C10-F11 -175°; C15-N16-C17-F18 -167°; C4 on C6 axial; F9 on C8 axial; C10 on C8 equatorial; C17 on N16 axial", "energy_above_the_lowest_ev": 0.177}
{"conformer": "5", "shape": "C1-N2-C4-O5 30°; N2-C4-O5-H27 -67°; N2-C4-C6-S7 71°; S7-C8-C10-F11 66°; C15-N16-C17-F18 -59°; C4 on C6 axial; F9 on C8 axial; C10 on C8 equatorial; C17 on N16 equatorial", "energy_above_the_lowest_ev": 0.187}

CN(C)[C@H](O)CCOc1ccc(S(C)(=O)=O)c(C(N)(F)F)c1

{"conformer": "1", "shape": "C1-N2-C4-O5 75°; N2-C4-O5-H30 42°; N2-C4-C6-C7 -65°; C4-C6-C7-O8 -168°; C6-C7-O8-C9 -79°; hydrogen bond N19-H···O16 2.01 Å", "energy_above_the_lowest_ev": 0.000}
{"conformer": "2", "shape": "C1-N2-C4-O5 -179°; N2-C4-O5-H30 86°; N2-C4-C6-C7 176°; C4-C6-C7-O8 64°; C6-C7-O8-C9 -178°; hydrogen bond N19-H···O15 1.99 Å", "energy_above_the_lowest_ev": 0.011}
{"conformer": "3", "shape": "C1-N2-C4-O5 -66°; N2-C4-O5-H30 68°; N2-C4-C6-C7 -168°; C4-C6-C7-O8 180°; C6-C7-O8-C9 179°; hydrogen bond N19-H···O15 1.91 Å", "energy_above_the_lowest_ev": 0.064}
{"conformer": "4", "shape": "C1-N2-C4-O5 70°; N2-C4-O5-H30 49°; N2-C4-C6-C7 -172°; C4-C6-C7-O8 65°; C6-C7-O8-C9 -178°", "energy_above_the_lowest_ev": 0.165}

CN(C)[C@H](O)Cc1nncs1

{"conformer": "1", "shape": "C1-N2-C4-O5 57°; N2-C4-O5-H19 178°; N2-C4-C6-C7 -169°; C4-C6-C7-N8 -31°; hydrogen bond O5-H···N8 2.06 Å", "energy_above_the_lowest_ev": 0.000}
{"conformer": "2", "shape": "C1-N2-C4-O5 -54°; N2-C4-O5-H19 -75°; N2-C4-C6-C7 56°; C4-C6-C7-N8 58°; hydrogen bond O5-H···N8 2.05 Å", "energy_above_the_lowest_ev": 0.034}
{"conformer": "3", "shape": "C1-N2-C4-O5 -163°; N2-C4-O5-H19 49°; N2-C4-C6-C7 -167°; C4-C6-C7-N8 120°", "energy_above_the_lowest_ev": 0.045}
{"conformer": "4", "shape": "C1-N2-C4-O5 63°; N2-C4-O5-H19 -89°; N2-C4-C6-C7 79°; C4-C6-C7-N8 37°; hydrogen bond O5-H···N8 1.95 Å", "energy_above_the_lowest_ev": 0.050}
{"conformer": "5", "shape": "C1-N2-C4-O5 -65°; N2-C4-O5-H19 -39°; N2-C4-C6-C7 54°; C4-C6-C7-N8 -111°", "energy_above_the_lowest_ev": 0.074}